## Computed bond dissociation enthalpy by substituent (isolated molecules, 298.15 K, machine-learned potential, ±0.5 kcal/mol)

{"substituent": "dimethylamino", "molecule": "CN(C)NC(=O)O", "product": "CN(C)[N]C(=O)O + [H]", "bond_dissociation_enthalpy_kcal_per_mol": 84.3}
{"substituent": "methoxy", "molecule": "CONC(=O)O", "product": "CO[N]C(=O)O + [H]", "bond_dissociation_enthalpy_kcal_per_mol": 87.4}
{"substituent": "ethynyl", "molecule": "C#CNC(=O)O", "product": "C#C[N]C(=O)O + [H]", "bond_dissociation_enthalpy_kcal_per_mol": 94.8}
{"substituent": "isopropenyl", "molecule": "C=C(C)NC(=O)O", "product": "C=C(C)[N]C(=O)O + [H]", "bond_dissociation_enthalpy_kcal_per_mol": 97.1}
{"substituent": "bromo", "molecule": "O=C(O)NBr", "product": "O=C(O)[N]Br + [H]", "bond_dissociation_enthalpy_kcal_per_mol": 98.2}
{"substituent": "oxiranyl", "molecule": "O=C(O)NC1CO1", "product": "O=C(O)[N]C1CO1 + [H]", "bond_dissociation_enthalpy_kcal_per_mol": 107.9}
{"substituent": "cyanomethyl", "molecule": "N#CCNC(=O)O", "product": "N#CC[N]C(=O)O + [H]", "bond_dissociation_enthalpy_kcal_per_mol": 110.2}
{"substituent": "chloromethyl", "molecule": "O=C(O)NCCl", "product": "O=C(O)[N]CCl + [H]", "bond_dissociation_enthalpy_kcal_per_mol": 112.0}

{"substituent": "vinyl", "molecule": "C=CCC(C)N=[N+]=[N-]", "product": "C=C[CH]C(C)N=[N+]=[N-] + [H]", "bond_dissociation_enthalpy_kcal_per_mol": 86.1}
{"substituent": "cyano", "molecule": "CC(CC#N)N=[N+]=[N-]", "product": "CC([CH]C#N)N=[N+]=[N-] + [H]", "bond_dissociation_enthalpy_kcal_per_mol": 94.8}
{"substituent": "mercapto", "molecule": "CC(CS)N=[N+]=[N-]", "product": "CC([CH]S)N=[N+]=[N-] + [H]", "bond_dissociation_enthalpy_kcal_per_mol": 95.0}
{"substituent": "hydroxy", "molecule": "CC(CO)N=[N+]=[N-]", "product": "CC([CH]O)N=[N+]=[N-] + [H]", "bond_dissociation_enthalpy_kcal_per_mol": 95.7}
{"substituent": "methoxycarbonyl", "molecule": "COC(=O)CC(C)N=[N+]=[N-]", "product": "COC(=O)[CH]C(C)N=[N+]=[N-] + [H]", "bond_dissociation_enthalpy_kcal_per_mol": 95.7}
{"substituent": "chloro", "molecule": "CC(CCl)N=[N+]=[N-]", "product": "CC([CH]Cl)N=[N+]=[N-] + [H]", "bond_dissociation_enthalpy_kcal_per_mol": 97.9}
{"substituent": "fluoro", "molecule": "CC(CF)N=[N+]=[N-]", "product": "CC([CH]F)N=[N+]=[N-] + [H]", "bond_dissociation_enthalpy_kcal_per_mol": 100.5}
{"substituent": "H", "molecule": "CC(C)N=[N+]=[N-]", "product": "[CH2]C(C)N=[N+]=[N-] + [H]", "bond_dissociation_enthalpy_kcal_per_mol": 102.9}

{"substituent": "ethyl", "molecule": "CCNC(=O)NCC(C)=O", "product": "CCN[C]=O + CC(=O)C[NH]", "bond_dissociation_enthalpy_kcal_per_mol": 94.6}
{"substituent": "4-methoxyphenyl", "molecule": "COc1ccc(NC(=O)NCC(C)=O)cc1", "product": "COc1ccc(N[C]=O)cc1 + CC(=O)C[NH]", "bond_dissociation_enthalpy_kcal_per_mol": 94.8}
{"substituent": "4-aminophenyl", "molecule": "CC(=O)CNC(=O)Nc1ccc(N)cc1", "product": "CC(=O)C[NH] + Nc1ccc(N[C]=O)cc1", "bond_dissociation_enthalpy_kcal_per_mol": 94.8}
{"substituent": "propargyl", "molecule": "C#CCNC(=O)NCC(C)=O", "product": "C#CCN[C]=O + CC(=O)C[NH]", "bond_dissociation_enthalpy_kcal_per_mol": 95.5}
{"substituent": "cyanomethyl", "molecule": "CC(=O)CNC(=O)NCC#N", "product": "CC(=O)C[NH] + N#CCN[C]=O", "bond_dissociation_enthalpy_kcal_per_mol": 97.4}
{"substituent": "chloromethyl", "molecule": "CC(=O)CNC(=O)NCCl", "product": "CC(=O)C[NH] + O=[C]NCCl", "bond_dissociation_enthalpy_kcal_per_mol": 97.6}
{"substituent": "propynyl", "molecule": "CC#CNC(=O)NCC(C)=O", "product": "CC#CN[C]=O + CC(=O)C[NH]", "bond_dissociation_enthalpy_kcal_per_mol": 100.4}
{"substituent": "methoxycarbonyl", "molecule": "COC(=O)NC(=O)NCC(C)=O", "product": "COC(=O)N[C]=O + CC(=O)C[NH]", "bond_dissociation_enthalpy_kcal_per_mol": 102.2}